Proton affinities, computed (gas phase, 298.15 K, machine-learned potential, ±0.02 eV):

N#Cc1ccc(C2CN2C2CO2)cc1:

ion formed,atom,proton affinity (eV)
N#Cc1ccc(C2C[NH+]2C2CO2)cc1,N,9.223
[NH+]#Cc1ccc(C2CN2C2CO2)cc1,N,8.586

NC(=O)N1CC1:

ion formed,atom,proton affinity (eV)
NC(=[OH+])N1CC1,O,9.157

NC(=O)N1CC1c1cccs1:

ion formed,atom,proton affinity (eV)
NC(=[OH+])N1CC1c1cccs1,O,9.376

NCN1CC1:

ion formed,atom,proton affinity (eV)
NC[NH+]1CC1,N,9.836
[NH3+]CN1CC1,N,9.414

NN1CC1:

ion formed,atom,proton affinity (eV)
N[NH+]1CC1,N,9.451
[NH3+]N1CC1,N,9.096

NN1CC1Cc1ccccc1:

ion formed,atom,proton affinity (eV)
N[NH+]1CC1Cc1ccccc1,N,9.853
[NH3+]N1CC1Cc1ccccc1,N,9.412